## Bond strengths of N#CN1CCC(c2ccccc2)CC1 (computed, gas phase, 298.15 K, from a machine-learned potential, ±0.6 kcal/mol)

bond,radicals formed,bond dissociation enthalpy (kcal/mol)
C-H,N#CN1CCC(c2cc[c]cc2)CC1 + hydrogen atom ([H]),113.0
C-H,N#CN1CCC(c2c[c]ccc2)CC1 + hydrogen atom ([H]),112.6
C-H,N#CN1CCC(c2[c]cccc2)CC1 + hydrogen atom ([H]),112.0
C-N,[C]#N + c1ccc(C2CC[N]CC2)cc1,111.3
C-C,N#CN1CC[CH]CC1 + phenyl radical ([c]1ccccc1),102.0
C-H,N#CN1C[CH]C(c2ccccc2)CC1 + hydrogen atom ([H]),100.6
C-H,N#CN1[CH]CC(c2ccccc2)CC1 + hydrogen atom ([H]),98.9
C-H,N#CN1CC[C](c2ccccc2)CC1 + hydrogen atom ([H]),88.8